# Calculated geometry and vibrations (isolated molecules, Å, at the energy minimum)

## CC(C)CNC(=O)[C@H](C=O)CN(C)C, C10H20N2O2

Harmonic vibrations (cm^-1): 24, 44, 57, 61, 81, 96, 124, 151, 188, 222, 236, 247, 258, 270, 282, 301, 330, 350, 377, 403, 417, 452, 486, 553, 579, 686, 714, 777, 828, 843, 880, 903, 932, 934, 968, 983, 1007, 1055, 1062, 1071, 1118, 1123, 1142, 1162, 1192, 1196, 1205, 1222, 1249, 1297, 1302, 1306, 1312, 1340, 1351, 1381, 1399, 1401, 1410, 1423, 1424, 1445, 1474, 1479, 1494, 1494, 1497, 1501, 1506, 1511, 1511, 1518, 1520, 1604, 1724, 1770, 2961, 2966, 2975, 3011, 3022, 3027, 3029, 3037, 3050, 3083, 3084, 3086, 3095, 3101, 3109, 3113, 3116, 3126, 3130, 3425
Zero-point energy: 788 kJ/mol
Entropy at 298.15 K (vibrations below 60 cm^-1 counted as 60): 543.3 J/(mol K)
Rotational constants (GHz): 0.873, 0.436, 0.323

34
C10H20N2O2
C 0.455 2.837 -3.034
C 0.083 2.001 -1.818
C -1.304 1.391 -1.979
C 1.140 0.920 -1.603
N 0.915 0.120 -0.416
C 1.298 0.566 0.795
O 1.926 1.600 0.980
C 0.921 -0.317 1.989
C 2.156 -0.449 2.865
O 2.484 -1.484 3.392
C 0.327 -1.694 1.720
N -0.841 -1.693 0.841
C -1.240 -3.067 0.574
C -1.953 -0.957 1.425
H -0.271 3.632 -3.198
H 1.437 3.294 -2.914
H 0.477 2.216 -3.932
H 0.092 2.640 -0.931
H -1.580 0.786 -1.115
H -2.059 2.167 -2.099
H -1.338 0.752 -2.864
H 2.122 1.381 -1.509
H 1.157 0.247 -2.463
H 0.226 -0.627 -0.413
H 0.230 0.297 2.578
H 2.735 0.477 2.982
H 0.090 -2.158 2.687
H 1.091 -2.319 1.256
H -1.526 -3.598 1.493
H -0.415 -3.603 0.110
H -2.088 -3.074 -0.108
H -1.702 0.098 1.523
H -2.819 -1.037 0.771
H -2.227 -1.346 2.416

## COOC(=O)CCC(=O)O, C5H8O5

Harmonic vibrations (cm^-1): 27, 50, 70, 113, 131, 185, 226, 279, 325, 363, 465, 507, 515, 601, 634, 642, 702, 829, 875, 894, 972, 1012, 1035, 1072, 1146, 1175, 1180, 1222, 1236, 1264, 1325, 1400, 1435, 1455, 1461, 1469, 1479, 1515, 1815, 1835, 3045, 3072, 3078, 3122, 3135, 3137, 3152, 3774
Zero-point energy: 362 kJ/mol
Entropy at 298.15 K (vibrations below 60 cm^-1 counted as 60): 430.3 J/(mol K)
Rotational constants (GHz): 2.647, 0.758, 0.678

18
C5H8O5
C -2.610 1.214 1.099
O -2.856 -0.006 0.412
O -1.665 -0.801 0.570
C -0.784 -0.558 -0.437
O -0.931 0.251 -1.305
C 0.396 -1.485 -0.282
C 1.641 -0.859 -0.878
C 2.029 0.392 -0.140
O 1.461 0.834 0.825
O 3.112 0.976 -0.682
H -2.378 1.023 2.145
H -3.548 1.756 1.014
H -1.808 1.772 0.620
H 0.531 -1.723 0.770
H 0.154 -2.410 -0.806
H 2.484 -1.549 -0.845
H 1.484 -0.594 -1.923
H 3.290 1.766 -0.156

## C=C(O)CCN, C4H9NO

Harmonic vibrations (cm^-1): 84, 198, 256, 294, 369, 456, 483, 631, 709, 791, 816, 827, 872, 925, 979, 993, 1028, 1091, 1154, 1270, 1301, 1327, 1386, 1415, 1419, 1472, 1484, 1520, 1656, 1738, 3016, 3021, 3090, 3110, 3173, 3271, 3504, 3518, 3594
Zero-point energy: 348 kJ/mol
Entropy at 298.15 K (vibrations below 60 cm^-1 counted as 60): 333.9 J/(mol K)
Rotational constants (GHz): 6.757, 2.497, 1.976

15
C4H9NO
C 0.549 0.078 -2.374
C 0.475 0.327 -1.065
O 0.504 1.605 -0.601
C 0.384 -0.750 -0.021
C -0.760 -0.533 0.965
N -0.480 0.649 1.794
H 0.622 0.887 -3.084
H 0.551 -0.939 -2.731
H 0.217 1.587 0.331
H 1.323 -0.788 0.542
H 0.266 -1.711 -0.518
H -1.681 -0.343 0.415
H -0.910 -1.438 1.560
H 0.240 0.437 2.474
H -1.300 0.932 2.312